Electron affinities of radicals, computed (isolated molecules, 298.15 K, ±2 kJ/mol)

radical	anion	electron affinity (kJ/mol)
O=[N+]([O-])c1ccc(C2CC[N]2)cc1	O=[N+]([O-])c1ccc(C2CC[N-]2)cc1	140
[NH]C1CN(Cc2ccccc2)CCO1	[NH-]C1CN(Cc2ccccc2)CCO1	143
CC1C=C1c1ccc([NH])cc1	CC1C=C1c1ccc([NH-])cc1	193
[CH2]S(=O)C=CC(=O)OCc1ccccc1	[CH2-]S(=O)C=CC(=O)OCc1ccccc1	213
[CH2]C(=O)Oc1cc(Br)cc(-c2ccccc2)c1	[CH2-]C(=O)Oc1cc(Br)cc(-c2ccccc2)c1	239
[CH2]S(=O)(=O)CC(O)(OC)C(F)F	[CH2-]S(=O)(=O)CC(O)(OC)C(F)F	250
[CH2]S(=O)(=O)c1ccccc1C(F)F	[CH2-]S(=O)(=O)c1ccccc1C(F)F	255
O=C(C=CC[S])CC(F)(F)F	O=C(C=CC[S-])CC(F)(F)F	271
COC(O)([CH]S(C)(=O)=O)C(F)F	COC(O)([CH-]S(C)(=O)=O)C(F)F	283
CC(C)c1ccccc1C([NH])=O	CC(C)c1ccccc1C([NH-])=O	295
O=C([CH]C(F)(F)F)C=CCS	O=C(C=CCS)[CH-]C(F)(F)F	299
COC([O])(CS(C)(=O)=O)C(F)F	COC([O-])(CS(C)(=O)=O)C(F)F	365